Bonds broken and formed, calculated (isolated molecules, 298.15 K, bond dissociation enthalpies in kJ/mol, ±2 kJ/mol)

C=COCC(=C)S(C)=O + O -> C=C(O)S(C)=O + C=COC; broken C-C in C=COCC(=C)S(C)=O 406.8, O-H in O 496.4; formed C-O in C=C(O)S(C)=O 464.6, C-H in C=COC 412.0; ΔH 903.2 - 876.6 = 26.6 kJ/mol